**Conformers (calculated, gas phase, atoms numbered as in the SMILES, hydrogens last, machine-learned potential, ±0.1 kcal/mol)**

**C#CC/C=C(\O)Cc1ccccc1**

{"conformer": "1", "shape": "C2-C3-C4-C5 -32°; C4-C5-O6-H18 11°; C4-C5-C7-C8 2°; C5-C7-C8-C9 -88°", "relative_energy_kcal_per_mol": 0.00}
{"conformer": "2", "shape": "C2-C3-C4-C5 132°; C4-C5-O6-H18 -159°; C4-C5-C7-C8 127°; C5-C7-C8-C9 111°", "relative_energy_kcal_per_mol": 0.91}
{"conformer": "3", "shape": "C2-C3-C4-C5 -127°; C4-C5-O6-H18 160°; C4-C5-C7-C8 -125°; C5-C7-C8-C9 -119°", "relative_energy_kcal_per_mol": 0.95}
{"conformer": "4", "shape": "C2-C3-C4-C5 -126°; C4-C5-O6-H18 -163°; C4-C5-C7-C8 128°; C5-C7-C8-C9 117°", "relative_energy_kcal_per_mol": 1.24}
{"conformer": "5", "shape": "C2-C3-C4-C5 122°; C4-C5-O6-H18 -176°; C4-C5-C7-C8 -1°; C5-C7-C8-C9 88°", "relative_energy_kcal_per_mol": 2.41}

**C#CCC/C(O)=C/C(C)C**

{"conformer": "1", "shape": "C2-C3-C4-C5 -69°; C3-C4-C5-O6 66°; C4-C5-O6-H16 -17°; C5-C7-C8-C9 -113°", "relative_energy_kcal_per_mol": 0.00}
{"conformer": "2", "shape": "C2-C3-C4-C5 64°; C3-C4-C5-O6 62°; C4-C5-O6-H16 -177°; C5-C7-C8-C9 130°", "relative_energy_kcal_per_mol": 0.17}
{"conformer": "3", "shape": "C2-C3-C4-C5 -179°; C3-C4-C5-O6 -63°; C4-C5-O6-H16 179°; C5-C7-C8-C9 -118°", "relative_energy_kcal_per_mol": 0.23}
{"conformer": "4", "shape": "C2-C3-C4-C5 70°; C3-C4-C5-O6 -179°; C4-C5-O6-H16 180°; C5-C7-C8-C9 115°", "relative_energy_kcal_per_mol": 1.23}
{"conformer": "5", "shape": "C2-C3-C4-C5 -177°; C3-C4-C5-O6 68°; C4-C5-O6-H16 16°; C5-C7-C8-C9 122°", "relative_energy_kcal_per_mol": 1.78}

**C#CCC/C(O)=C\C(F)F**

{"conformer": "1", "shape": "C2-C3-C4-C5 -67°; C3-C4-C5-O6 -75°; C4-C5-O6-H16 175°; C5-C7-C8-F9 113°", "relative_energy_kcal_per_mol": 0.00}
{"conformer": "2", "shape": "C2-C3-C4-C5 -178°; C3-C4-C5-O6 69°; C4-C5-O6-H16 -178°; C5-C7-C8-F9 121°", "relative_energy_kcal_per_mol": 0.62}
{"conformer": "3", "shape": "C2-C3-C4-C5 -67°; C3-C4-C5-O6 69°; C4-C5-O6-H16 -16°; C5-C7-C8-F9 55°", "relative_energy_kcal_per_mol": 0.86}
{"conformer": "4", "shape": "C2-C3-C4-C5 -60°; C3-C4-C5-O6 100°; C4-C5-O6-H16 -176°; C5-C7-C8-F9 114°", "relative_energy_kcal_per_mol": 2.17}